Enthalpies of isomers (computed, isolated molecules, 298.15 K, from a machine-learned potential, ±1 kJ/mol)

C9H12FN

{"isomer": "C=C[C@@H](CF)N/C=C/C#CC", "enthalpy_above_the_lowest_of_these_kj_per_mol": 8.6}
{"isomer": "C=C[C@@H](CF)N/C=C\\C#CC", "enthalpy_above_the_lowest_of_these_kj_per_mol": 0.0}

C19H21NO3S

{"isomer": "C#C[C@@H]1CN[C@@]2(OC(=O)c3ccccc3)[C@@H](CCC[C@H]2C(=O)S)C1", "enthalpy_above_the_lowest_of_these_kj_per_mol": 0.0}
{"isomer": "C#C[C@@H]1CN[C@@]2(OC(=O)c3ccccc3)[C@H](CCC[C@H]2C(=O)S)C1", "enthalpy_above_the_lowest_of_these_kj_per_mol": 21.2}
{"isomer": "C#C[C@@H]1CN[C@@]2(OC(=O)c3ccccc3)[C@H](CCC[C@@H]2C(=O)S)C1", "enthalpy_above_the_lowest_of_these_kj_per_mol": 18.5}
{"isomer": "C#C[C@@H]1CN[C@@]2(OC(=O)c3ccccc3)[C@@H](CCC[C@@H]2C(=O)S)C1", "enthalpy_above_the_lowest_of_these_kj_per_mol": 25.1}

C10H7F

{"isomer": "C#C/C=C/c1cccc(F)c1", "enthalpy_above_the_lowest_of_these_kj_per_mol": 0.0}
{"isomer": "C#C/C=C\\c1cccc(F)c1", "enthalpy_above_the_lowest_of_these_kj_per_mol": 2.2}

C11H17N5O

{"isomer": "c1[nH]nnc1/N=N/[C@@]12CCCC[C@H]1CCCO2", "enthalpy_above_the_lowest_of_these_kj_per_mol": 0.7}
{"isomer": "c1[nH]nnc1/N=N/[C@@]12CCCC[C@@H]1CCCO2", "enthalpy_above_the_lowest_of_these_kj_per_mol": 0.0}